Tautomeric equilibria, computed (isolated molecules, 298.15 K, ±2 kJ/mol)

tautomer A	tautomer B	ΔH (A to B) (kJ/mol)	ΔG (A to B) (kJ/mol)
CN(C)COC(=O)CC(F)(F)F	CN(C)COC(O)=CC(F)(F)F	96	96
CC(=O)C(O)c1ccc(Cl)cc1	C=C(O)C(O)c1ccc(Cl)cc1	58	61
CC(=O)C(O)c1ccc(Cl)cc1	CC(O)=C(O)c1ccc(Cl)cc1	33	35
CC(=O)C(O)c1ccc(Cl)cc1	CC(O)C(=O)c1ccc(Cl)cc1	-2	1
CC(C)(C)c1cccc(C(=O)CN)c1	CC(C)(C)c1cccc(C(O)=CN)c1	29	32
CC(C)(C)c1cccc(C(=O)CN)c1	CC(C)(C)c1cccc(C(O)C=N)c1	39	42